Conformers, calculated (isolated molecules, atoms numbered as in the SMILES, hydrogens last, ±0.1 kcal/mol)

**O=C(OCCSC1CCCC1)n1cnnn1**

conformer: shape | ΔE (kcal/mol)
1: O1-C2-O3-C4 -8°; C2-O3-C4-C5 -80°; O3-C4-C5-S6 -66°; C4-C5-S6-C7 75°; C5-S6-C7-C8 173° | 0.00
2: O1-C2-O3-C4 3°; C2-O3-C4-C5 179°; O3-C4-C5-S6 -69°; C4-C5-S6-C7 75°; C5-S6-C7-C8 167° | 0.17
3: O1-C2-O3-C4 -1°; C2-O3-C4-C5 -82°; O3-C4-C5-S6 179°; C4-C5-S6-C7 -72°; C5-S6-C7-C8 -172° | 1.02
4: O1-C2-O3-C4 9°; C2-O3-C4-C5 113°; O3-C4-C5-S6 -66°; C4-C5-S6-C7 127°; C5-S6-C7-C8 174° | 1.12
5: O1-C2-O3-C4 0°; C2-O3-C4-C5 -179°; O3-C4-C5-S6 -179°; C4-C5-S6-C7 -72°; C5-S6-C7-C8 -59° | 1.98

**O=C(OCCc1cn[nH]c1)[C@@H]1CCc2ccncc2C1**

1: O1-C2-O3-C4 10°; C2-O3-C4-C5 110°; O3-C4-C5-C6 -57°; C4-C5-C6-C7 131°; O1-C2-C11-C12 25° | 0.00
2: O1-C2-O3-C4 5°; C2-O3-C4-C5 167°; O3-C4-C5-C6 -61°; C4-C5-C6-C7 78°; O1-C2-C11-C12 19° | 0.89
3: O1-C2-O3-C4 4°; C2-O3-C4-C5 77°; O3-C4-C5-C6 53°; C4-C5-C6-C7 -110°; O1-C2-C11-C12 20° | 1.06
4: O1-C2-O3-C4 0°; C2-O3-C4-C5 -82°; O3-C4-C5-C6 -177°; C4-C5-C6-C7 87°; O1-C2-C11-C12 11° | 1.13
5: O1-C2-O3-C4 2°; C2-O3-C4-C5 81°; O3-C4-C5-C6 178°; C4-C5-C6-C7 80°; O1-C2-C11-C12 10° | 1.25

**O=C(OCCc1conn1)[C@@H]1CCC[C@H]2C[C@@H]21**

1: O1-C2-O3-C4 -1°; C2-O3-C4-C5 -82°; O3-C4-C5-C6 -61°; C4-C5-C6-C7 112°; O1-C2-C11-C12 122°; C2 on C11 axial; C16 on C15 equatorial; C16 on C17 equatorial | 0.00
2: O1-C2-O3-C4 -1°; C2-O3-C4-C5 -116°; O3-C4-C5-C6 69°; C4-C5-C6-C7 17°; O1-C2-C11-C12 -12°; C2 on C11 axial; C16 on C15 equatorial; C16 on C17 equatorial | 0.01
3: O1-C2-O3-C4 -3°; C2-O3-C4-C5 -169°; O3-C4-C5-C6 62°; C4-C5-C6-C7 -101°; O1-C2-C11-C12 149°; C2 on C11 axial; C16 on C15 equatorial; C16 on C17 equatorial | 0.08
4: O1-C2-O3-C4 0°; C2-O3-C4-C5 80°; O3-C4-C5-C6 176°; C4-C5-C6-C7 110°; O1-C2-C11-C12 141°; C2 on C11 axial; C16 on C15 equatorial; C16 on C17 equatorial | 0.57
5: O1-C2-O3-C4 -1°; C2-O3-C4-C5 -180°; O3-C4-C5-C6 -180°; C4-C5-C6-C7 -112°; O1-C2-C11-C12 -14°; C2 on C11 axial; C16 on C15 equatorial; C16 on C17 equatorial | 0.69

**O=C(OCCl)[C@@H]1CCC[C@@H]2C[C@@H]3CN[C@H](C(F)(F)F)C[C@@H]3[C@@H]21**

1: O1-C2-O3-C4 6°; C2-O3-C4-Cl5 84°; O1-C2-C6-C7 3°; N14-C15-C16-F17 -62° | 0.00
2: O1-C2-O3-C4 -4°; C2-O3-C4-Cl5 -84°; O1-C2-C6-C7 177°; N14-C15-C16-F17 57° | 1.12
3: O1-C2-O3-C4 4°; C2-O3-C4-Cl5 83°; O1-C2-C6-C7 141°; N14-C15-C16-F17 59° | 1.39
4: O1-C2-O3-C4 -6°; C2-O3-C4-Cl5 -84°; O1-C2-C6-C7 121°; N14-C15-C16-F17 59° | 1.52
5: O1-C2-O3-C4 -3°; C2-O3-C4-Cl5 -86°; O1-C2-C6-C7 8°; N14-C15-C16-F17 174° | 1.52

**O=C(OCCl)c1c(Cl)nnnc1NB(O)O**

1: O1-C2-O3-C4 1°; C2-O3-C4-Cl5 82°; O1-C2-C6-C7 149°; N11-C12-N13-B14 3°; C12-N13-B14-O15 0°; hydrogen bond N13-H···O1 1.98 Å; hydrogen bond O15-H···N11 1.92 Å | 0.00
2: O1-C2-O3-C4 7°; C2-O3-C4-Cl5 85°; O1-C2-C6-C7 46°; N11-C12-N13-B14 -1°; C12-N13-B14-O15 -1°; hydrogen bond O15-H···N11 1.92 Å | 1.25
3: O1-C2-O3-C4 4°; C2-O3-C4-Cl5 82°; O1-C2-C6-C7 -39°; N11-C12-N13-B14 3°; C12-N13-B14-O15 179°; hydrogen bond O16-H···N11 1.92 Å | 2.02
4: O1-C2-O3-C4 -3°; C2-O3-C4-Cl5 88°; O1-C2-C6-C7 119°; N11-C12-N13-B14 151°; C12-N13-B14-O15 174° | 9.29

**O=C(OCCl)c1cc([C@@H](n2ccnc2[N+](=O)[O-])[N+](=O)[O-])ccn1**

1: O1-C2-O3-C4 3°; C2-O3-C4-Cl5 83°; O1-C2-C6-C7 -1°; C7-C8-C9-N10 86°; C8-C9-N10-C11 18° | 0.00
2: O1-C2-O3-C4 3°; C2-O3-C4-Cl5 83°; O1-C2-C6-C7 4°; C7-C8-C9-N10 -85°; C8-C9-N10-C11 19° | 0.23
3: O1-C2-O3-C4 0°; C2-O3-C4-Cl5 -178°; O1-C2-C6-C7 1°; C7-C8-C9-N10 84°; C8-C9-N10-C11 19° | 1.67
4: O1-C2-O3-C4 0°; C2-O3-C4-Cl5 -179°; O1-C2-C6-C7 0°; C7-C8-C9-N10 87°; C8-C9-N10-C11 19° | 1.67
5: O1-C2-O3-C4 2°; C2-O3-C4-Cl5 83°; O1-C2-C6-C7 -1°; C7-C8-C9-N10 155°; C8-C9-N10-C11 92° | 2.79